Acidities, computed (isolated molecules, 298.15 K, machine-learned potential, ±0.5 kcal/mol):

CC(=O)C1CCC(=O)C(C(C)(C)C)C1:

ion formed                         atom  deprotonation enthalpy (kcal/mol)
[CH2-]C(=O)C1CCC(=O)C(C(C)(C)C)C1  C     357.6
CC(=O)[C-]1CCC(=O)C(C(C)(C)C)C1    C     358.9
CC(=O)C1CCC(=O)[C-](C(C)(C)C)C1    C     359.8
CC(=O)C1C[CH-]C(=O)C(C(C)(C)C)C1   C     361.0

O=C(O)C1=CC2CCC1C2:

ion formed             atom  deprotonation enthalpy (kcal/mol)
O=C([O-])C1=CC2CCC1C2  O     344.2

CC(=O)OOCS:

ion formed       atom  deprotonation enthalpy (kcal/mol)
CC(=O)OOC[S-]    S     337.6
[CH2-]C(=O)OOCS  C     360.6